Electron affinities of radicals, computed (gas phase, 298.15 K, ±2 kJ/mol):

| radical | anion | electron affinity (kJ/mol) |
| --- | --- | --- |
| C=CCc1cccc(C=CC[O])c1 | C=CCc1cccc(C=CC[O-])c1 | 212 |